## Bonds broken and formed, calculated (isolated molecules, 298.15 K, bond dissociation enthalpies in kcal/mol, ±0.5 kcal/mol)

N#CCNCC=O + hydrogen bromide (Br) -> O=CBr + CNCC#N
Broken: C-C in N#CCNCC=O 77.3, Br-H in hydrogen bromide (Br) 87.2
Formed: C-Br in O=CBr 67.7, C-H in CNCC#N 94.6
ΔH = 164.5 - 162.3 = 2.2 kcal/mol

N#CCNCCN + bromine (BrBr) -> NCBr + N#CCNCBr
Broken: C-C in N#CCNCCN 77.5, Br-Br in bromine (BrBr) 46.0
Formed: C-Br in NCBr 68.1, C-Br in N#CCNCBr 67.8
ΔH = 123.5 - 135.9 = -12.4 kcal/mol

N#CCNCCO + hydrogen sulfide (S) -> OCS + CNCC#N
Broken: C-C in N#CCNCCO 82.4, S-H in hydrogen sulfide (S) 90.9
Formed: C-S in OCS 72.8, C-H in CNCC#N 94.6
ΔH = 173.3 - 167.4 = 5.9 kcal/mol

NCCNCCN + methane (C) -> methylamine (CN) + CCNCCN
Broken: N-C in NCCNCCN 86.6, C-H in methane (C) 104.7
Formed: N-C in methylamine (CN) 84.2, C-H in CCNCCN 101.8
ΔH = 191.3 - 186.0 = 5.3 kcal/mol

NCCNCO + methane (C) -> CNCCN + methanol (CO)
Broken: N-C in NCCNCO 86.7, C-H in methane (C) 104.7
Formed: N-C in CNCCN 80.9, C-H in methanol (CO) 96.0
ΔH = 191.4 - 176.9 = 14.5 kcal/mol